# Reaction thermochemistry, computed (gas phase, 298.15 K, from a machine-learned potential, ±0.02 eV)

| reaction | reaction enthalpy (eV) |
| --- | --- |
| OB(O)C(F)Cl + Cl (hydrogen chloride) -> OB(O)CF + ClCl (chlorine) | 1.230 |